Isomers (calculated, gas phase, 298.15 K):

**C6H8N2O2 (±0.8 kJ/mol)**

isomer: ΔH relative to the lowest isomer listed (kJ/mol)
N#CC[C@H](C[C@@H]1CO1)N=O: 0.0
N#CC[C@H](C[C@H]1CO1)N=O: 2.8

**C5H7N (±0.7 kJ/mol)**

C=C/C=N/C=C: 0.0
C=C/C=N\C=C: 17.3

**C12H15NO2 (±1 kJ/mol)**

CC/C=N/C(=O)Cc1ccc(OC)cc1: 0.0
CC/C=N\C(=O)Cc1ccc(OC)cc1: 0.5

**C11H14 (±0.9 kJ/mol)**

C/C=C/CCc1ccccc1: 0.0
C/C=C\CCc1ccccc1: 1.3

**C7H11NO3 (±2 kJ/mol)**

NC[C@H]1CC[C@H](C(=O)O)C1=O: 0.0
CC(=O)N/C=C\COC(C)=O: 13.5
CC[C@H]1C(=O)N[C@@H]1OC(C)=O: 26.5
CC(C)[C@H](O)C(=O)OCC#N: 77.2
CC(=O)CC(=O)CC(=O)CN: 79.6
COC[C@H](C#N)CC(=O)OC: 116.2
O=CCNC(=O)OCC1CC1: 121.1
O=C[C@H]1CCC[C@H]([N+](=O)[O-])C1: 298.9

**C6H9Cl (±0.7 kJ/mol)**

Cl/C=C\C1CCC1: 0.0
Cl/C=C/C1CCC1: 0.9